Relaxed molecules, computed positions (bohr). Atoms in the order of the SMILES, hydrogens last

O=C(Oc1ccccc1)C(=O)Oc1ccccc1:

atom  x (bohr)  y (bohr)  z (bohr)
O1    -1.548    0.169     2.990
C2    -1.311    -0.082    0.759
O3    -3.122    0.164     -0.996
C4    -5.540    0.807     -0.142
C5    -5.983    3.151     0.936
C6    -8.438    3.770     1.631
C7    -10.400   2.063     1.241
C8    -9.908    -0.276    0.150
C9    -7.459    -0.920    -0.550
C10   1.175     -0.799    -0.547
O11   1.308     -1.741    -2.593
O12   3.105     -0.236    0.995
C13   5.542     -0.770    0.119
C14   6.513     0.493     -1.957
C15   8.993     0.011     -2.673
C16   10.459    -1.701    -1.317
C17   9.443     -2.939    0.764
C18   6.962     -2.478    1.497
H19   -4.437    4.451     1.231
H20   -8.814    5.588     2.477
H21   -12.304   2.558     1.782
H22   -11.429   -1.603    -0.158
H23   -7.026    -2.721    -1.409
H24   5.350     1.811     -2.992
H25   9.778     0.977     -4.290
H26   12.388    -2.062    -1.881
H27   10.577    -4.267    1.822
H28   6.129     -3.408    3.111

COCCCCc1cccs1:

atom  x (bohr)  y (bohr)  z (bohr)
C1    5.305     -5.317    -0.167
O2    3.443     -3.431    0.042
C3    1.607     -3.652    -1.879
C4    -0.302    -1.547    -1.578
C5    -1.711    -1.681    0.924
C6    -3.658    0.434     1.228
C7    -2.516    3.022     1.207
C8    -2.900    4.933     -0.488
C9    -1.448    7.135     0.042
C10   0.021     6.855     2.142
S11   -0.354    3.924     3.469
H12   6.299     -5.186    -1.976
H13   6.645     -5.035    1.362
H14   4.478     -7.207    -0.006
H15   2.522     -3.543    -3.737
H16   0.676     -5.503    -1.747
H17   -1.646    -1.663    -3.144
H18   0.670     0.266     -1.743
H19   -2.672    -3.504    1.076
H20   -0.348    -1.594    2.469
H21   -4.706    0.147     2.982
H22   -5.032    0.345     -0.311
H23   -4.180    4.760     -2.068
H24   -1.489    8.838     -1.079
H25   1.298     8.202     2.976

CP(C)C/N=C\CF:

atom  x (bohr)  y (bohr)  z (bohr)
C1    0.115     0.350     -3.456
P2    -0.860    2.969     -1.400
C3    2.248     4.357     -0.737
C4    -1.405    1.243     1.612
N5    0.735     -0.264    2.405
C6    0.575     -2.656    2.309
C7    -1.674    -4.214    1.519
F8    -1.063    -6.741    1.782
H9    0.844     1.144     -5.211
H10   1.579     -0.821    -2.601
H11   -1.515    -0.814    -3.934
H12   2.052     5.803     0.716
H13   3.602     2.949     -0.103
H14   2.937     5.267     -2.450
H15   -3.179    0.197     1.398
H16   -1.719    2.707     3.030
H17   2.217     -3.761    2.864
H18   -3.316    -3.828    2.702
H19   -2.174    -3.883    -0.451